# Conformers, calculated (isolated molecules, atoms numbered as in the SMILES, hydrogens last, machine-learned potential, ±0.1 kcal/mol)

## O=C(O)C(=O)/C=C/[C@@H](O)c1ccncc1

| conformer | shape | ΔE (kcal/mol) |
| --- | --- | --- |
| 1 | O1-C2-O3-H16 -180°; O1-C2-C4-O5 180°; C2-C4-C6-C7 179°; C6-C7-C8-O9 -3°; C7-C8-O9-H20 176°; hydrogen bond O3-H···O5 2.00 Å | 0.00 |
| 2 | O1-C2-O3-H16 -180°; O1-C2-C4-O5 179°; C2-C4-C6-C7 -4°; C6-C7-C8-O9 -6°; C7-C8-O9-H20 175°; hydrogen bond O3-H···O5 1.93 Å | 0.15 |
| 3 | O1-C2-O3-H16 179°; O1-C2-C4-O5 -178°; C2-C4-C6-C7 -179°; C6-C7-C8-O9 -5°; C7-C8-O9-H20 -63°; hydrogen bond O3-H···O5 2.01 Å | 0.63 |
| 4 | O1-C2-O3-H16 -179°; O1-C2-C4-O5 178°; C2-C4-C6-C7 -2°; C6-C7-C8-O9 -7°; C7-C8-O9-H20 -68°; hydrogen bond O3-H···O5 1.94 Å | 0.87 |
| 5 | O1-C2-O3-H16 -179°; O1-C2-C4-O5 179°; C2-C4-C6-C7 -178°; C6-C7-C8-O9 -139°; C7-C8-O9-H20 -176°; hydrogen bond O3-H···O5 2.00 Å | 1.06 |

## O=C(O)C(=O)/C=C\[C@@H](O)c1ccncc1

| conformer | shape | ΔE (kcal/mol) |
| --- | --- | --- |
| 1 | O1-C2-O3-H16 180°; O1-C2-C4-O5 -179°; C2-C4-C6-C7 166°; C6-C7-C8-O9 73°; C7-C8-O9-H20 -74°; hydrogen bond O3-H···O5 2.01 Å; hydrogen bond O9-H···O5 2.05 Å | 0.00 |
| 2 | O1-C2-O3-H16 -179°; O1-C2-C4-O5 179°; C2-C4-C6-C7 -171°; C6-C7-C8-O9 147°; C7-C8-O9-H20 178°; hydrogen bond O3-H···O5 2.00 Å | 0.00 |
| 3 | O1-C2-O3-H16 -180°; O1-C2-C4-O5 178°; C2-C4-C6-C7 -163°; C6-C7-C8-O9 -63°; C7-C8-O9-H20 67°; hydrogen bond O3-H···O5 2.02 Å; hydrogen bond O9-H···O5 1.93 Å | 1.15 |
| 4 | O1-C2-O3-H16 179°; O1-C2-C4-O5 -178°; C2-C4-C6-C7 175°; C6-C7-C8-O9 -31°; C7-C8-O9-H20 51°; hydrogen bond O3-H···O5 2.00 Å; hydrogen bond O9-H···O5 1.79 Å | 1.60 |
| 5 | O1-C2-O3-H16 0°; O1-C2-C4-O5 177°; C2-C4-C6-C7 -170°; C6-C7-C8-O9 146°; C7-C8-O9-H20 178° | 2.45 |

## O=C(O)/C=C/[C@@H](O)C(F)F

| conformer | shape | ΔE (kcal/mol) |
| --- | --- | --- |
| 1 | O1-C2-O3-H11 0°; O1-C2-C4-C5 0°; C4-C5-C6-O7 0°; C5-C6-O7-H15 -178°; C5-C6-C8-F9 62° | 0.00 |
| 2 | O1-C2-O3-H11 -1°; O1-C2-C4-C5 178°; C4-C5-C6-O7 138°; C5-C6-O7-H15 178°; C5-C6-C8-F9 68° | 1.74 |
| 3 | O1-C2-O3-H11 0°; O1-C2-C4-C5 -1°; C4-C5-C6-O7 -4°; C5-C6-O7-H15 -79°; C5-C6-C8-F9 169° | 2.02 |
| 4 | O1-C2-O3-H11 0°; O1-C2-C4-C5 180°; C4-C5-C6-O7 -1°; C5-C6-O7-H15 174°; C5-C6-C8-F9 -180° | 2.12 |
| 5 | O1-C2-O3-H11 0°; O1-C2-C4-C5 180°; C4-C5-C6-O7 -5°; C5-C6-O7-H15 -78°; C5-C6-C8-F9 169° | 2.23 |

16
O=C(O)/C=C/[C@@H](O)C(F)F conformer 1, 0.00 kcal/mol
O -2.9416 -0.9382 -0.4907
C -2.0375 -0.8527 -1.2822
O -2.2062 -1.0417 -2.6066
C -0.6294 -0.5379 -0.9609
C -0.2774 -0.3294 0.3066
C 1.1144 -0.0075 0.7353
O 1.9623 0.0472 -0.3855
C 1.1508 1.3291 1.4572
F 0.3999 1.2694 2.5808
F 2.4343 1.5783 1.8384
H -3.1409 -1.2483 -2.7323
H 0.0836 -0.4925 -1.7692
H -1.0276 -0.3914 1.0850
H 1.4490 -0.7605 1.4589
H 2.8543 0.2176 -0.0740
H 0.8120 2.1587 0.8391

16
O=C(O)/C=C/[C@@H](O)C(F)F conformer 2, 1.74 kcal/mol
O -2.4519 1.7537 2.1162
C -1.9066 0.7890 1.6431
O -2.3870 -0.4634 1.7860
C -0.6574 0.8549 0.8607
C -0.0415 -0.2212 0.3724
C 1.2086 -0.1528 -0.4405
O 2.0556 -1.1940 -0.0040
C 0.9036 -0.3451 -1.9173
F 0.1978 0.7073 -2.3857
F 2.0849 -0.3771 -2.5966
H -3.1860 -0.3808 2.3206
H -0.2707 1.8538 0.7175
H -0.4447 -1.2111 0.5453
H 1.6806 0.8294 -0.3392
H 2.8503 -1.1767 -0.5440
H 0.3643 -1.2659 -2.1344

16
O=C(O)/C=C/[C@@H](O)C(F)F conformer 3, 2.02 kcal/mol
O 2.7743 -0.5112 -1.2495
C 1.9217 -1.2919 -0.9128
O 2.1090 -2.6277 -0.9200
C 0.5622 -0.9449 -0.4463
C 0.1996 0.3343 -0.3625
C -1.1571 0.7825 0.0913
O -2.0488 -0.2794 0.3396
C -1.0588 1.5339 1.4083
F -2.2368 2.1350 1.6815
F -0.1224 2.5097 1.3011
H 3.0118 -2.7717 -1.2299
H -0.1041 -1.7506 -0.1778
H 0.9131 1.1038 -0.6302
H -1.5666 1.4919 -0.6355
H -2.3980 -0.5927 -0.4961
H -0.7992 0.8791 2.2389

16
O=C(O)/C=C/[C@@H](O)C(F)F conformer 4, 2.12 kcal/mol
O 0.0905 -2.4963 2.6724
C -0.3598 -1.9767 1.6832
O -1.3126 -2.5662 0.9264
C 0.0615 -0.6569 1.1801
C -0.4506 -0.1086 0.0793
C -0.0420 1.2290 -0.4426
O 0.9115 1.8087 0.4053
C 0.4935 1.1044 -1.8608
F 0.8550 2.3478 -2.2900
F 1.5990 0.3343 -1.9003
H -1.4952 -3.4134 1.3499
H 0.8188 -0.1560 1.7624
H -1.2107 -0.6350 -0.4842
H -0.9385 1.8590 -0.5203
H 1.2199 2.6224 -0.0016
H -0.2404 0.7033 -2.5594

## O=C(O)/C=C\[C@@H](O)CC(=O)O

| conformer | shape | ΔE (kcal/mol) |
| --- | --- | --- |
| 1 | O1-C2-O3-H12 0°; O1-C2-C4-C5 9°; C4-C5-C6-O7 159°; C5-C6-O7-H16 -177°; C5-C6-C8-C9 -179°; hydrogen bond O7-H···O10 2.09 Å | 0.00 |
| 2 | O1-C2-O3-H12 0°; O1-C2-C4-C5 9°; C4-C5-C6-O7 154°; C5-C6-O7-H16 68°; C5-C6-C8-C9 -63°; hydrogen bond O7-H···O10 2.09 Å | 0.67 |
| 3 | O1-C2-O3-H12 0°; O1-C2-C4-C5 -12°; C4-C5-C6-O7 66°; C5-C6-O7-H16 -71°; C5-C6-C8-C9 63°; hydrogen bond O7-H···O1 1.94 Å | 1.78 |
| 4 | O1-C2-O3-H12 0°; O1-C2-C4-C5 -12°; C4-C5-C6-O7 63°; C5-C6-O7-H16 -66°; C5-C6-C8-C9 -57°; hydrogen bond O7-H···O1 1.85 Å; hydrogen bond O11-H···O7 1.80 Å | 1.82 |
| 5 | O1-C2-O3-H12 0°; O1-C2-C4-C5 -13°; C4-C5-C6-O7 69°; C5-C6-O7-H16 -70°; C5-C6-C8-C9 -66°; hydrogen bond O7-H···O1 1.96 Å | 2.72 |

19
O=C(O)/C=C\[C@@H](O)CC(=O)O conformer 1, 0.00 kcal/mol
O -1.3682 1.5536 -0.7082
C -2.2339 0.7111 -0.7434
O -3.4629 0.9615 -1.2381
C -2.1172 -0.6810 -0.2794
C -1.0705 -1.1401 0.4152
C 0.1508 -0.3841 0.8389
O 0.6940 -1.1072 1.9300
C 1.1494 -0.2901 -0.3122
C 2.3969 0.4351 0.1028
O 2.6794 0.7568 1.2323
O 3.2036 0.6909 -0.9390
H -3.4584 1.8858 -1.5163
H -2.9470 -1.3324 -0.5091
H -1.0736 -2.1768 0.7302
H -0.1210 0.6282 1.1423
H 1.4481 -0.5927 2.2380
H 1.4385 -1.2899 -0.6421
H 0.7115 0.2321 -1.1611
H 3.9806 1.1392 -0.5809

19
O=C(O)/C=C\[C@@H](O)CC(=O)O conformer 2, 0.67 kcal/mol
O 2.1781 -0.1089 1.1262
C 2.4460 0.2143 -0.0076
O 3.7066 0.1858 -0.4846
C 1.4948 0.6726 -1.0327
C 0.2105 0.9480 -0.7757
C -0.4970 0.8655 0.5532
O -1.6002 1.7495 0.5791
C -0.9154 -0.5656 0.8873
C -1.9056 -1.1173 -0.0953
O -2.4976 -0.4734 -0.9307
O -2.0951 -2.4363 0.0569
H 4.2618 -0.1251 0.2414
H 1.8922 0.8000 -2.0285
H -0.4097 1.2843 -1.5976
H 0.1770 1.1961 1.3390
H -2.2429 1.4055 -0.0516
H -1.3894 -0.5797 1.8704
H -0.0480 -1.2205 0.9392
H -2.7660 -2.6946 -0.5884

19
O=C(O)/C=C\[C@@H](O)CC(=O)O conformer 3, 1.78 kcal/mol
O -0.5584 1.9223 -1.9582
C -0.9410 0.8451 -2.3628
O -1.2489 0.6437 -3.6550
C -1.1378 -0.3727 -1.5628
C -0.6906 -0.5159 -0.3097
C 0.0634 0.5199 0.4959
O -0.7435 1.6437 0.7927
C 0.5072 -0.0329 1.8356
C 1.4773 -1.1685 1.7037
O 1.9015 -1.6120 0.6674
O 1.8396 -1.6587 2.9052
H -1.1002 1.4848 -4.1053
H -1.6575 -1.1807 -2.0552
H -0.8868 -1.4654 0.1747
H 0.9434 0.8239 -0.0774
H -0.8559 2.1045 -0.0481
H 0.9778 0.7593 2.4168
H -0.3556 -0.3682 2.4135
H 2.4661 -2.3721 2.7290

19
O=C(O)/C=C\[C@@H](O)CC(=O)O conformer 4, 1.82 kcal/mol
O -2.1678 0.1816 1.4956
C -2.3123 -0.7908 0.7836
O -3.4238 -1.5366 0.8206
C -1.3436 -1.3055 -0.1978
C -0.2641 -0.6272 -0.6062
C 0.1548 0.7602 -0.1645
O 0.4514 0.8198 1.2268
C 1.4056 1.2148 -0.9016
C 2.5949 0.2811 -0.7424
O 3.3021 -0.0335 -1.6603
O 2.8231 -0.1705 0.4992
H -4.0009 -1.1434 1.4880
H -1.5576 -2.2840 -0.6011
H 0.3713 -1.1118 -1.3399
H -0.6575 1.4571 -0.3863
H -0.3841 0.6489 1.6857
H 1.2094 1.3056 -1.9670
H 1.6887 2.1960 -0.5190
H 2.1104 0.1383 1.0866

## O=C(O)/C=C/[C@@H](O)c1ccncc1

| conformer | shape | ΔE (kcal/mol) |
| --- | --- | --- |
| 1 | O1-C2-O3-H14 0°; O1-C2-C4-C5 0°; C4-C5-C6-O7 -2°; C5-C6-O7-H18 176°; C5-C6-C8-C9 111° | 0.00 |
| 2 | O1-C2-O3-H14 0°; O1-C2-C4-C5 -179°; C4-C5-C6-O7 -3°; C5-C6-O7-H18 175°; C5-C6-C8-C9 112° | 0.38 |
| 3 | O1-C2-O3-H14 0°; O1-C2-C4-C5 1°; C4-C5-C6-O7 -135°; C5-C6-O7-H18 -174°; C5-C6-C8-C9 -82° | 0.93 |
| 4 | O1-C2-O3-H14 0°; O1-C2-C4-C5 -1°; C4-C5-C6-O7 129°; C5-C6-O7-H18 175°; C5-C6-C8-C9 -84° | 1.06 |
| 5 | O1-C2-O3-H14 0°; O1-C2-C4-C5 -179°; C4-C5-C6-O7 130°; C5-C6-O7-H18 176°; C5-C6-C8-C9 94° | 1.16 |

## O=C(O)CC(=O)/C=C\[C@@H](O)Br

| conformer | shape | ΔE (kcal/mol) |
| --- | --- | --- |
| 1 | O1-C2-O3-H12 0°; O1-C2-C4-C5 8°; C2-C4-C5-O6 117°; C4-C5-C7-C8 -173°; C7-C8-C9-O10 -28°; hydrogen bond O10-H···O6 1.68 Å | 0.00 |
| 2 | O1-C2-O3-H12 0°; O1-C2-C4-C5 -11°; C2-C4-C5-O6 -113°; C4-C5-C7-C8 172°; C7-C8-C9-O10 -21°; hydrogen bond O10-H···O6 1.69 Å | 0.33 |
| 3 | O1-C2-O3-H12 177°; O1-C2-C4-C5 -171°; C2-C4-C5-O6 -8°; C4-C5-C7-C8 -174°; C7-C8-C9-O10 149°; hydrogen bond O3-H···O6 1.73 Å | 2.12 |
| 4 | O1-C2-O3-H12 0°; O1-C2-C4-C5 -7°; C2-C4-C5-O6 -118°; C4-C5-C7-C8 -179°; C7-C8-C9-O10 147° | 2.29 |
| 5 | O1-C2-O3-H12 0°; O1-C2-C4-C5 10°; C2-C4-C5-O6 116°; C4-C5-C7-C8 -165°; C7-C8-C9-O10 143° | 2.49 |

18
O=C(O)CC(=O)/C=C\[C@@H](O)Br conformer 1, 0.00 kcal/mol
O -2.2847 0.5003 -1.3136
C -2.2767 1.2445 -0.3705
O -3.3011 2.0568 -0.0599
C -1.1495 1.3999 0.6174
C 0.0928 0.6382 0.2092
O 1.1165 1.2637 -0.0184
C -0.0221 -0.8285 0.1772
C 0.9513 -1.7363 -0.0133
C 2.4009 -1.5720 -0.3262
O 2.8207 -0.4807 -0.9944
Br 3.2642 -1.7423 1.5105
H -3.9825 1.9099 -0.7289
H -1.5044 1.0391 1.5855
H -0.9037 2.4536 0.7235
H -1.0122 -1.2112 0.3823
H 0.6656 -2.7762 0.0903
H 2.7886 -2.4578 -0.8156
H 2.3362 0.2992 -0.6552

18
O=C(O)CC(=O)/C=C\[C@@H](O)Br conformer 2, 0.33 kcal/mol
O -0.3683 0.0889 2.6361
C -0.9818 1.0252 2.2005
O -1.7095 1.8554 2.9672
C -1.0578 1.4295 0.7502
C -0.0654 0.6813 -0.1145
O 0.8529 1.3022 -0.6259
C -0.2964 -0.7634 -0.2760
C 0.3347 -1.6276 -1.0905
C 1.4014 -1.4229 -2.1113
O 1.5914 -0.2005 -2.6484
Br 3.0530 -2.1166 -1.1562
H -1.6185 1.5414 3.8764
H -2.0757 1.2332 0.4062
H -0.8726 2.4969 0.6635
H -1.0504 -1.1757 0.3802
H 0.0427 -2.6676 -1.0065
H 1.3051 -2.1479 -2.9118
H 1.5151 0.4681 -1.9391

18
O=C(O)CC(=O)/C=C\[C@@H](O)Br conformer 3, 2.12 kcal/mol
O 3.5186 0.6866 2.3557
C 2.5805 0.1109 1.8797
O 2.1228 -1.0367 2.3747
C 1.8810 0.6787 0.6488
C 0.5801 0.0686 0.1838
O 0.1317 -0.9644 0.6626
C -0.1010 0.7941 -0.9040
C -1.3178 0.5006 -1.3831
C -2.2320 -0.5741 -0.9205
O -3.5254 -0.1374 -1.1211
Br -1.8432 -2.1730 -2.0423
H 1.3303 -1.3005 1.8660
H 1.7381 1.7461 0.8191
H 2.5904 0.6133 -0.1808
H 0.4374 1.6259 -1.3377
H -1.7268 1.0942 -2.1914
H -2.0317 -0.9281 0.0827
H -4.1331 -0.8049 -0.7922

18
O=C(O)CC(=O)/C=C\[C@@H](O)Br conformer 4, 2.29 kcal/mol
O -2.5596 -0.7538 0.0428
C -2.5365 -0.0004 -0.8936
O -3.6092 0.2446 -1.6675
C -1.3405 0.7835 -1.3633
C -0.1588 0.6729 -0.4196
O 0.2733 1.6676 0.1276
C 0.4309 -0.6736 -0.2547
C 1.4615 -0.9719 0.5461
C 2.1928 -0.0423 1.4420
O 2.5930 -0.7524 2.5556
Br 3.7827 0.6109 0.4226
H -4.3325 -0.2854 -1.3088
H -1.0646 0.4081 -2.3515
H -1.6144 1.8304 -1.4697
H -0.0190 -1.4717 -0.8288
H 1.8260 -1.9908 0.5882
H 1.6591 0.8729 1.6616
H 3.0157 -0.1484 3.1710